Computed positions (Å), relaxed molecules. Atoms in the order of the SMILES, hydrogens last

CC(=O)NC1=CCC[C@@H]1C#N

Bonds of each atom but hydrogen, with their lengths:
C1: C2 1.508, H12 1.088, H13 1.090, H14 1.084
C2: C1 1.508, O3 1.212, N4 1.373
O3: C2 1.212
N4: C2 1.373, C5 1.392, H15 1.007
C5: N4 1.392, C6 1.338, C9 1.517
C6: C5 1.338, C7 1.505, H16 1.076
C7: C6 1.505, C8 1.536, H17 1.089, H18 1.093
C8: C7 1.536, C9 1.539, H19 1.088, H20 1.089
C9: C5 1.517, C8 1.539, C10 1.464, H21 1.094
C10: C9 1.464, N11 1.157
N11: C10 1.157

Angles: C1–C2–O3 123°, C1–C2–N4 114°, O3–C2–N4 123°, C2–N4–C5 125°, N4–C5–C6 131°, N4–C5–C9 118°, C6–C5–C9 111°, C5–C6–C7 111°, C6–C7–C8 103°, C7–C8–C9 104°, C5–C9–C8 102°, C5–C9–C10 113°, C8–C9–C10 114°, C9–C10–N11 177°

atom x y z
C1 -3.523 0.281 0.058
C2 -2.222 -0.477 0.138
O3 -2.162 -1.671 0.340
N4 -1.105 0.292 -0.079
C5 0.209 -0.166 -0.053
C6 0.708 -1.375 0.227
C7 2.204 -1.390 0.059
C8 2.574 0.101 0.035
C9 1.302 0.793 -0.485
C10 1.098 2.148 0.029
N11 0.874 3.208 0.434
H12 -3.425 1.309 0.402
H13 -3.860 0.294 -0.978
H14 -4.264 -0.238 0.656
H15 -1.235 1.288 -0.153
H16 0.112 -2.234 0.483
H17 2.712 -1.919 0.864
H18 2.483 -1.884 -0.875
H19 3.444 0.330 -0.577
H20 2.768 0.446 1.050
H21 1.310 0.863 -1.577

C[Si](C)(C)CCc1cccs1

Bonds of each atom but hydrogen, with their lengths:
C1: Si2 1.872, H12 1.092, H13 1.091, H14 1.091
Si2: C1 1.872, C3 1.867, C4 1.871, C5 1.886
C3: Si2 1.867, H15 1.090, H16 1.092, H17 1.091
C4: Si2 1.871, H18 1.091, H19 1.092, H20 1.092
C5: Si2 1.886, C6 1.536, H21 1.095, H22 1.094
C6: C5 1.536, C7 1.496, H23 1.092, H24 1.093
C7: C6 1.496, C8 1.368, S11 1.722
C8: C7 1.368, C9 1.424, H25 1.080
C9: C8 1.424, C10 1.364, H26 1.080
C10: C9 1.364, S11 1.714, H27 1.076
S11: C7 1.722, C10 1.714

Angles: C1–Si2–C3 110°, C1–Si2–C4 110°, C1–Si2–C5 109°, C3–Si2–C4 109°, C3–Si2–C5 112°, C4–Si2–C5 107°, Si2–C5–C6 116°, C5–C6–C7 113°, C6–C7–C8 128°, C6–C7–S11 121°, C8–C7–S11 110°, C7–C8–C9 113°, C8–C9–C10 112°, C9–C10–S11 111°, C7–S11–C10 93°

atom x y z
C1 0.848 1.892 -1.099
Si2 0.991 0.026 -1.073
C3 1.721 -0.526 0.554
C4 2.106 -0.540 -2.465
C5 -0.711 -0.724 -1.385
C6 -1.879 -0.119 -0.591
C7 -1.712 -0.230 0.892
C8 -1.595 0.777 1.811
C9 -1.397 0.305 3.140
C10 -1.369 -1.057 3.208
S11 -1.584 -1.765 1.662
H12 1.833 2.356 -1.022
H13 0.247 2.252 -0.263
H14 0.386 2.243 -2.023
H15 1.113 -0.206 1.400
H16 2.722 -0.108 0.678
H17 1.808 -1.613 0.598
H18 2.188 -1.628 -2.480
H19 3.113 -0.133 -2.355
H20 1.722 -0.222 -3.436
H21 -0.923 -0.616 -2.454
H22 -0.661 -1.801 -1.197
H23 -1.981 0.942 -0.828
H24 -2.816 -0.595 -0.890
H25 -1.644 1.821 1.539
H26 -1.283 0.947 4.001
H27 -1.240 -1.679 4.077